Effects of one substituent (computed, gas phase, 298.15 K, ±0.02 eV)

**Bond dissociation enthalpy**

substituent,molecule,product,bond dissociation enthalpy (eV)
H,N=CCC(N)=O,N=C[CH]C(N)=O + [H],3.767
4-aminophenyl,N=C(CC(N)=O)c1ccc(N)cc1,N=C([CH]C(N)=O)c1ccc(N)cc1 + [H],3.836
hydroxymethyl,N=C(CO)CC(N)=O,N=C([CH]C(N)=O)CO + [H],3.867
isopropenyl,C=C(C)C(=N)CC(N)=O,C=C(C)C(=N)[CH]C(N)=O + [H],3.883
mercapto,N=C(S)CC(N)=O,N=C(S)[CH]C(N)=O + [H],3.901
chloromethyl,N=C(CCl)CC(N)=O,N=C([CH]C(N)=O)CCl + [H],3.907
cyanomethyl,N#CCC(=N)CC(N)=O,N#CCC(=N)[CH]C(N)=O + [H],3.981
bromo,N=C(Br)CC(N)=O,N=C(Br)[CH]C(N)=O + [H],3.987

substituent,molecule,product,bond dissociation enthalpy (eV)
acetyl,CC(=O)CC(N)CC=O,CC(=O)CC(N)[CH]C=O + [H],3.952
cyclopropyl,NC(CC=O)CC1CC1,NC([CH]C=O)CC1CC1 + [H],3.974
aminomethyl,NCCC(N)CC=O,NCCC(N)[CH]C=O + [H],3.978
benzyl,NC(CC=O)CCc1ccccc1,NC([CH]C=O)CCc1ccccc1 + [H],3.994
isopropyl,CC(C)CC(N)CC=O,CC(C)CC(N)[CH]C=O + [H],3.997
amino,NCC(N)CC=O,NCC(N)[CH]C=O + [H],4.000
H,CC(N)CC=O,CC(N)[CH]C=O + [H],4.022
chloro,NC(CCl)CC=O,NC([CH]C=O)CCl + [H],4.076

**Deprotonation enthalpy**

substituent,molecule,product,deprotonation enthalpy (eV)
acetyl,CC(=O)CC(=O)C(O)c1ccc(C)cc1,CC(=O)[CH-]C(=O)C(O)c1ccc(C)cc1,14.357
methoxycarbonyl,COC(=O)CC(=O)C(O)c1ccc(C)cc1,COC(=O)[CH-]C(=O)C(O)c1ccc(C)cc1,14.418
propynyl,CC#CCC(=O)C(O)c1ccc(C)cc1,CC#C[CH-]C(=O)C(O)c1ccc(C)cc1,14.798
hydroxy,Cc1ccc(C(O)C(=O)CO)cc1,Cc1ccc(C(O)C(=O)[CH-]O)cc1,15.159
allyl,C=CCCC(=O)C(O)c1ccc(C)cc1,C=CC[CH-]C(=O)C(O)c1ccc(C)cc1,15.238
H,CC(=O)C(O)c1ccc(C)cc1,[CH2-]C(=O)C(O)c1ccc(C)cc1,15.406